# Conformers, calculated (gas phase, atoms numbered as in the SMILES, hydrogens last, ±0.4 kJ/mol)

## CCOCC(=O)N[C@@H]1C[C@H](OC)[C@](C)(NCc2cncnn2)C1

{"conformer": "1", "shape": "C1-C2-O3-C4 -73°; C2-O3-C4-C5 -175°; O3-C4-C5-O6 175°; C4-C5-N7-C8 176°; C5-N7-C8-C9 -84°", "relative_energy_kj_per_mol": 0.00}
{"conformer": "2", "shape": "C1-C2-O3-C4 173°; C2-O3-C4-C5 -80°; O3-C4-C5-O6 161°; C4-C5-N7-C8 176°; C5-N7-C8-C9 -81°", "relative_energy_kj_per_mol": 3.57}
{"conformer": "3", "shape": "C1-C2-O3-C4 -177°; C2-O3-C4-C5 -67°; O3-C4-C5-O6 115°; C4-C5-N7-C8 17°; C5-N7-C8-C9 -157°; hydrogen bond N7-H···N15 2.25 Å", "relative_energy_kj_per_mol": 7.23}
{"conformer": "4", "shape": "C1-C2-O3-C4 -72°; C2-O3-C4-C5 -171°; O3-C4-C5-O6 -177°; C4-C5-N7-C8 -177°; C5-N7-C8-C9 -144°", "relative_energy_kj_per_mol": 14.49}
{"conformer": "5", "shape": "C1-C2-O3-C4 69°; C2-O3-C4-C5 -102°; O3-C4-C5-O6 168°; C4-C5-N7-C8 180°; C5-N7-C8-C9 61°; hydrogen bond N7-H···O3 2.16 Å", "relative_energy_kj_per_mol": 19.20}

## CCOCC(=O)Nc1ccc(C(F)(F)F)nc1

{"conformer": "1", "shape": "C1-C2-O3-C4 -179°; C2-O3-C4-C5 -179°; O3-C4-C5-O6 -177°; C4-C5-N7-C8 180°; C5-N7-C8-C9 3°; hydrogen bond N7-H···O3 2.03 Å", "relative_energy_kj_per_mol": 0.00}
{"conformer": "2", "shape": "C1-C2-O3-C4 -69°; C2-O3-C4-C5 -168°; O3-C4-C5-O6 -176°; C4-C5-N7-C8 180°; C5-N7-C8-C9 -1°; hydrogen bond N7-H···O3 2.02 Å", "relative_energy_kj_per_mol": 4.26}
{"conformer": "3", "shape": "C1-C2-O3-C4 178°; C2-O3-C4-C5 180°; O3-C4-C5-O6 178°; C4-C5-N7-C8 -180°; C5-N7-C8-C9 179°; hydrogen bond N7-H···O3 2.03 Å", "relative_energy_kj_per_mol": 5.37}
{"conformer": "4", "shape": "C1-C2-O3-C4 69°; C2-O3-C4-C5 -102°; O3-C4-C5-O6 168°; C4-C5-N7-C8 180°; C5-N7-C8-C9 5°; hydrogen bond N7-H···O3 2.10 Å", "relative_energy_kj_per_mol": 6.98}
{"conformer": "5", "shape": "C1-C2-O3-C4 69°; C2-O3-C4-C5 164°; O3-C4-C5-O6 176°; C4-C5-N7-C8 -179°; C5-N7-C8-C9 -179°; hydrogen bond N7-H···O3 2.02 Å", "relative_energy_kj_per_mol": 9.70}

## CCOCC(=O)Nc1nc(Cl)nn1[C@@H](C)[C@H]1CC[C@H](O)CS1

{"conformer": "1", "shape": "C1-C2-O3-C4 -82°; C2-O3-C4-C5 -86°; O3-C4-C5-O6 170°; C4-C5-N7-C8 -170°; C5-N7-C8-N9 126°; C14 on C16 equatorial; O20 on C19 equatorial", "relative_energy_kj_per_mol": 0.00}
{"conformer": "2", "shape": "C1-C2-O3-C4 69°; C2-O3-C4-C5 -105°; O3-C4-C5-O6 173°; C4-C5-N7-C8 -166°; C5-N7-C8-N9 125°; C14 on C16 equatorial; O20 on C19 equatorial", "relative_energy_kj_per_mol": 1.16}
{"conformer": "3", "shape": "C1-C2-O3-C4 -71°; C2-O3-C4-C5 -171°; O3-C4-C5-O6 -175°; C4-C5-N7-C8 -170°; C5-N7-C8-N9 132°; C14 on C16 equatorial; O20 on C19 equatorial", "relative_energy_kj_per_mol": 8.65}
{"conformer": "4", "shape": "C1-C2-O3-C4 -180°; C2-O3-C4-C5 -177°; O3-C4-C5-O6 178°; C4-C5-N7-C8 167°; C5-N7-C8-N9 -123°", "relative_energy_kj_per_mol": 15.43}
{"conformer": "5", "shape": "C1-C2-O3-C4 -176°; C2-O3-C4-C5 79°; O3-C4-C5-O6 -158°; C4-C5-N7-C8 -164°; C5-N7-C8-N9 121°; C14 on C16 axial; O20 on C19 axial; hydrogen bond N7-H···O3 2.14 Å", "relative_energy_kj_per_mol": 16.16}

## CCOCC(=O)c1[nH]ncc1NC(=O)c1ccccc1

{"conformer": "1", "shape": "C1-C2-O3-C4 -178°; C2-O3-C4-C5 74°; O3-C4-C5-O6 -152°; C4-C5-C7-N8 -1°; C10-C11-N12-C13 -3°; hydrogen bond N8-H···O3 2.14 Å; hydrogen bond N12-H···O6 2.06 Å", "relative_energy_kj_per_mol": 0.00}
{"conformer": "2", "shape": "C1-C2-O3-C4 177°; C2-O3-C4-C5 -75°; O3-C4-C5-O6 152°; C4-C5-C7-N8 1°; C10-C11-N12-C13 -1°; hydrogen bond N8-H···O3 2.14 Å; hydrogen bond N12-H···O6 2.06 Å", "relative_energy_kj_per_mol": 0.05}
{"conformer": "3", "shape": "C1-C2-O3-C4 180°; C2-O3-C4-C5 -179°; O3-C4-C5-O6 179°; C4-C5-C7-N8 0°; C10-C11-N12-C13 1°; hydrogen bond N8-H···O3 2.04 Å; hydrogen bond N12-H···O6 2.02 Å", "relative_energy_kj_per_mol": 0.82}
{"conformer": "4", "shape": "C1-C2-O3-C4 -67°; C2-O3-C4-C5 92°; O3-C4-C5-O6 -153°; C4-C5-C7-N8 -2°; C10-C11-N12-C13 0°; hydrogen bond N8-H···O3 2.14 Å; hydrogen bond N12-H···O6 2.06 Å", "relative_energy_kj_per_mol": 4.82}
{"conformer": "5", "shape": "C1-C2-O3-C4 -71°; C2-O3-C4-C5 -169°; O3-C4-C5-O6 -177°; C4-C5-C7-N8 -1°; C10-C11-N12-C13 1°; hydrogen bond N8-H···O3 2.05 Å; hydrogen bond N12-H···O6 2.02 Å", "relative_energy_kj_per_mol": 6.03}

## CCOCC(=O)c1nnc(Br)c2ccc(S)cc12

{"conformer": "1", "shape": "C1-C2-O3-C4 -179°; C2-O3-C4-C5 81°; O3-C4-C5-O6 -5°; C4-C5-C7-N8 15°; C14-C15-S16-H28 179°", "relative_energy_kj_per_mol": 0.00}
{"conformer": "2", "shape": "C1-C2-O3-C4 180°; C2-O3-C4-C5 -78°; O3-C4-C5-O6 0°; C4-C5-C7-N8 5°; C14-C15-S16-H28 179°", "relative_energy_kj_per_mol": 0.03}
{"conformer": "3", "shape": "C1-C2-O3-C4 180°; C2-O3-C4-C5 -179°; O3-C4-C5-O6 -2°; C4-C5-C7-N8 7°; C14-C15-S16-H28 180°", "relative_energy_kj_per_mol": 3.79}
{"conformer": "4", "shape": "C1-C2-O3-C4 178°; C2-O3-C4-C5 -137°; O3-C4-C5-O6 -126°; C4-C5-C7-N8 29°; C14-C15-S16-H28 -179°", "relative_energy_kj_per_mol": 4.42}
{"conformer": "5", "shape": "C1-C2-O3-C4 84°; C2-O3-C4-C5 82°; O3-C4-C5-O6 -7°; C4-C5-C7-N8 14°; C14-C15-S16-H28 -180°", "relative_energy_kj_per_mol": 5.04}

## CCOCC(C)(C)[C@@H]1C[C@@]2(C=O)CCCC[C@@H]12

{"conformer": "1", "shape": "C1-C2-O3-C4 179°; C2-O3-C4-C5 176°; O3-C4-C5-C6 51°; C4-C5-C8-C9 170°; C9-C10-C11-O12 134°", "relative_energy_kj_per_mol": 0.00}
{"conformer": "2", "shape": "C1-C2-O3-C4 -179°; C2-O3-C4-C5 -180°; O3-C4-C5-C6 179°; C4-C5-C8-C9 -75°; C9-C10-C11-O12 -108°", "relative_energy_kj_per_mol": 2.72}
{"conformer": "3", "shape": "C1-C2-O3-C4 -77°; C2-O3-C4-C5 -180°; O3-C4-C5-C6 177°; C4-C5-C8-C9 36°; C9-C10-C11-O12 135°", "relative_energy_kj_per_mol": 6.33}
{"conformer": "4", "shape": "C1-C2-O3-C4 179°; C2-O3-C4-C5 175°; O3-C4-C5-C6 -175°; C4-C5-C8-C9 68°; C9-C10-C11-O12 -114°", "relative_energy_kj_per_mol": 10.80}
{"conformer": "5", "shape": "C1-C2-O3-C4 75°; C2-O3-C4-C5 174°; O3-C4-C5-C6 -61°; C4-C5-C8-C9 173°; C9-C10-C11-O12 -107°", "relative_energy_kj_per_mol": 14.05}